Bond dissociation enthalpies (computed, gas phase, 298.15 K, some bonds left out, from a machine-learned potential, ±2 kJ/mol)

**CCC(=O)CC(F)(F)F**

bond	radicals formed	bond dissociation enthalpy (kJ/mol)
C-F	CCC(=O)C[C](F)F + [F]	528.3
C-H	[CH2]CC(=O)CC(F)(F)F + [H]	426.6
C-H	CCC(=O)[CH]C(F)(F)F + [H]	412.6
C-C	[CH2]C(=O)CC + F[C](F)F	385.9
C-H	C[CH]C(=O)CC(F)(F)F + [H]	379.1
C-C	[CH2]C + O=[C]CC(F)(F)F	354.3
C-C	[CH3] + [CH2]C(=O)CC(F)(F)F	352.5
C-C	CC[C]=O + [CH2]C(F)(F)F	349.2

**CCC(=O)CCC#N**

bond	radicals formed	bond dissociation enthalpy (kJ/mol)
C-C	[CH2]CC(=O)CC + [C]#N	506.4
C-H	[CH2]CC(=O)CCC#N + [H]	426.2
C-H	CCC(=O)[CH]CC#N + [H]	393.7
C-H	CCC(=O)C[CH]C#N + [H]	390.8
C-H	C[CH]C(=O)CCC#N + [H]	381.5
C-C	[CH2]C + N#CCC[C]=O	357.0
C-C	CC[C]=O + [CH2]CC#N	356.1
C-C	[CH3] + [CH2]C(=O)CCC#N	354.2
C-C	[CH2]C(=O)CC + [CH2]C#N	326.2

**CCC(=O)CNC(C)=O**

bond	radicals formed	bond dissociation enthalpy (kJ/mol)
N-H	CCC(=O)C[N]C(C)=O + [H]	458.4
C-H	[CH2]CC(=O)CNC(C)=O + [H]	426.3
C-H	[CH2]C(=O)NCC(=O)CC + [H]	412.1
C-N	CCC(=O)C[NH] + C[C]=O	407.9
C-N	[CH2]C(=O)CC + CC([NH])=O	382.6
C-H	C[CH]C(=O)CNC(C)=O + [H]	380.8
C-C	CCC(=O)CN[C]=O + [CH3]	372.8
C-C	[CH2]C + CC(=O)NC[C]=O	362.3
C-C	[CH3] + [CH2]C(=O)CNC(C)=O	353.4
C-H	CCC(=O)[CH]NC(C)=O + [H]	342.2
C-C	CC[C]=O + [CH2]NC(C)=O	329.9

**CCC(=O)CO**

bond	radicals formed	bond dissociation enthalpy (kJ/mol)
O-H	CCC(=O)C[O] + [H]	450.3
C-H	[CH2]CC(=O)CO + [H]	426.3
C-H	C[CH]C(=O)CO + [H]	381.2
C-O	[CH2]C(=O)CC + [OH]	377.7
C-C	[CH2]C + O=[C]CO	362.4
C-C	[CH3] + [CH2]C(=O)CO	353.6
C-C	CC[C]=O + [CH2]O	344.9
C-H	CCC(=O)[CH]O + [H]	340.3

**CCC(=O)CS(C)(=O)=O**

bond	radicals formed	bond dissociation enthalpy (kJ/mol)
C-H	[CH2]S(=O)(=O)CC(=O)CC + [H]	437.7
C-H	[CH2]CC(=O)CS(C)(=O)=O + [H]	426.5
C-H	CCC(=O)[CH]S(C)(=O)=O + [H]	416.1
C-H	C[CH]C(=O)CS(C)(=O)=O + [H]	380.4
C-C	[CH2]C + CS(=O)(=O)C[C]=O	367.2
C-C	CC[C]=O + [CH2]S(C)(=O)=O	360.9
C-C	[CH3] + [CH2]C(=O)CS(C)(=O)=O	355.2
C-S	CCC(=O)C[S](=O)=O + [CH3]	310.7
C-S	[CH2]C(=O)CC + C[S](=O)=O	275.8

**CN(C)C(=O)CS**

bond	radicals formed	bond dissociation enthalpy (kJ/mol)
C-H	[CH2]N(C)C(=O)CS + [H]	387.2
C-N	C[N]C + O=[C]CS	378.7
C-N	[CH3] + C[N]C(=O)CS	369.6
S-H	CN(C)C(=O)C[S] + [H]	366.5
C-H	CN(C)C(=O)[CH]S + [H]	354.5
C-C	CN(C)[C]=O + [CH2]S	326.2
C-S	[CH2]C(=O)N(C)C + [SH]	296.7

**CN(C)C(=O)C[N+](=O)[O-]**

bond	radicals formed	bond dissociation enthalpy (kJ/mol)
C-H	CN(C)C(=O)[CH][N+](=O)[O-] + [H]	405.0
C-H	[CH2]N(C)C(=O)C[N+](=O)[O-] + [H]	392.0
C-N	C[N]C + O=[C]C[N+](=O)[O-]	387.9
C-N	[CH3] + C[N]C(=O)C[N+](=O)[O-]	376.3
C-C	CN(C)[C]=O + [CH2][N+](=O)[O-]	342.2
C-N	[CH2]C(=O)N(C)C + O=[N+][O-]	228.7

**CN(C)CC(=O)Br**

bond	radicals formed	bond dissociation enthalpy (kJ/mol)
C-H	[CH2]N(C)CC(=O)Br + [H]	395.3
C-N	[CH3] + C[N]CC(=O)Br	342.2
C-H	CN(C)[CH]C(=O)Br + [H]	325.9
C-N	C[N]C + [CH2]C(=O)Br	315.7
C-Br	CN(C)C[C]=O + [Br]	288.8